Reaction thermochemistry (calculated, gas phase, 298.15 K, from a machine-learned potential, ±0.5 kcal/mol)

reaction                                             type                                                 heat of reaction (kcal/mol)  ΔG (kcal/mol)  log10 K
CCOC(=O)CCl + C = CCCl + CCOC=O                      exchange of groups with methane                      4.0                          2.2            -1.6
CCOC(=O)CCl + ClCl = CCOC(=O)C(Cl)Cl + Cl            chlorination of a saturated carbon                   -23.9                        -23.3          17.1
CCOC(=O)CCl + O = CCOC(=O)CO + Cl                    exchange of chlorine for hydroxyl                    0.9                          1.6            -1.1
CCOC(=O)CCl + ClCl = O=C(CCl)OCCCl + Cl              chlorination of a saturated carbon                   -26.7                        -25.9          19.0
CCOC(=O)CCl + O = CCO + O=C(O)CCl                    hydrolysis of the C(=O)-O bond                       5.2                          3.8            -2.8
CC(CN)CCCl + ClCl = CC(CN)C(Cl)CCl + Cl              chlorination of a saturated carbon                   -28.4                        -27.6          20.3
CC(CN)CCCl = C=CC(C)CN + Cl                          loss of hydrogen chloride                            14.4                         3.4            -2.5
CC(CN)CCCl + C = CCC(C)CN + CCl                      exchange of groups with methane                      5.7                          3.8            -2.8
CC(CN)CCCl + C = CCCCl + CCCN                        exchange of groups with methane                      4.5                          1.8            -1.3
CC(CN)CCCl + ClCl = CC(CN)CC(Cl)Cl + Cl              chlorination of a saturated carbon                   -28.0                        -27.4          20.1
CC(CN)CCCl + O = CC(CN)CCO + Cl                      exchange of chlorine for hydroxyl                    4.0                          5.1            -3.8
C#CCC(=N)N + C = C#CCC + N=CN                        exchange of groups with methane                      6.4                          4.5            -3.3
C#CCC(=N)N + [H][H] = C=CCC(=N)N                     hydrogenation of the C#C bond to C=C                 -40.9                        -32.1          23.5
C#CCC(=N)N + C = C#CC + CC(=N)N                      exchange of groups with methane                      0.9                          -0.5           0.4
C#CCC(=N)N + ClCl = C#CC(Cl)C(=N)N + Cl              chlorination of a saturated carbon                   -23.6                        -23.2          17.0
C#CCC(=N)N + [H][H] = C#CCC(N)N                      hydrogenation of the C=N bond                        -13.7                        -4.8           3.5
ClC1CCCN1 + ClCl = ClC1CCC(Cl)N1 + Cl                chlorination of a saturated carbon                   -32.9                        -32.3          23.7
ClC1CCCN1 = C1=CNCC1 + Cl                            loss of hydrogen chloride                            17.0                         6.8            -5.0
ClC1CCCN1 + O = OC1CCCN1 + Cl                        exchange of chlorine for hydroxyl                    4.7                          5.5            -4.1
ClC1CCCN1 + ClCl = ClC1CCNC1Cl + Cl                  chlorination of a saturated carbon                   -29.2                        -28.7          21.0
CSC1=CC(=O)OC1=O + O = CSC1(O)CC(=O)OC1=O            addition of water to the C=C bond                    -7.5                         3.8            -2.8
CSC1=CC(=O)OC1=O + O = CSC1C(=O)OC(=O)C1O            addition of water to the C=C bond                    -2.2                         9.0            -6.6
CSC1=CC(=O)OC1=O + ClCl = O=C1C=C(SCCl)C(=O)O1 + Cl  chlorination of a saturated carbon                   -25.2                        -24.4          17.9
CSC1=CC(=O)OC1=O + [H][H] = CSC1CC(=O)OC1=O          hydrogenation of the C=C bond                        -24.9                        -16.4          12.0
CSC1=CC(=O)OC1=O + OO = CS(=O)C1=CC(=O)OC1=O + O     oxidation of the sulfur atom with hydrogen peroxide  -45.8                        -44.4          32.5
CSC1=CC(=O)OC1=O + Cl = CSC1C(=O)OC(=O)C1Cl          addition of hydrogen chloride to the C=C bond        -4.0                         6.5            -4.8
CSC1=CC(=O)OC1=O + BrBr = CSC1(Br)C(=O)OC(=O)C1Br    addition of bromine to the C=C bond                  -12.9                        -1.2           0.9
CSC1=CC(=O)OC1=O + Br = CSC1C(=O)OC(=O)C1Br          addition of hydrogen bromide to the C=C bond         -6.7                         3.8            -2.8
CC(C)CC#CCF + ClCl = CC(C)CC#CC(F)Cl + Cl            chlorination of a saturated carbon                   -28.3                        -27.4          20.1
CC(C)CC#CCF + C = CC#CCF + CC(C)C                    exchange of groups with methane                      2.7                          1.0            -0.7
CC(C)CC#CCF + C = C#CCF + CCC(C)C                    exchange of groups with methane                      8.3                          7.0            -5.1
CC(C)CC#CCF + [H][H] = CC(C)CC=CCF                   hydrogenation of the C#C bond to C=C                 -41.1                        -31.8          23.3
CC(C)CC#CCF + ClCl = CC(CCl)CC#CCF + Cl              chlorination of a saturated carbon                   -29.0                        -28.1          20.6